Distorted molecules, computed positions (Å), displacements from the relaxed shape (Å), forces (meV/Å, ±9) and work on the way back, half of force times distance (meV). Atoms in the order of the SMILES, hydrogens last

# O=C(O)C/C=N\OC(=O)CC(F)F

Positions:
O1 -2.376 0.273 3.817
C2 -2.432 0.582 2.569
O3 -3.625 1.198 2.121
C4 -1.439 0.547 1.405
C5 -0.119 -0.149 2.197
N6 0.927 -0.423 1.482
O7 0.739 -0.012 0.140
C8 1.810 -0.464 -0.702
O9 2.566 -1.090 -0.465
C10 1.378 0.129 -2.138
C11 1.736 -0.957 -3.144
F12 0.796 -1.763 -2.973
F13 1.682 -0.436 -4.313
H14 -4.110 1.276 2.825
H15 -1.179 1.543 1.178
H16 -1.811 -0.051 0.720
H17 -0.045 -0.255 3.083
H18 0.410 0.492 -2.335
H19 2.300 1.035 -2.238
H20 2.650 -1.423 -3.026

Displacements:
O1 -0.037 -0.053 0.047
C2 0.009 -0.079 -0.052
O3 -0.071 -0.017 0.012
C4 -0.062 0.018 -0.160
C5 0.004 -0.073 0.093
N6 0.002 -0.066 0.048
O7 0.021 -0.041 0.061
C8 0.108 -0.033 0.043
O9 -0.034 0.059 -0.039
C10 -0.108 0.012 -0.004
C11 -0.016 -0.006 0.018
F12 0.015 0.135 0.116
F13 -0.005 -0.030 0.089
H14 0.083 0.007 -0.006
H15 0.000 0.028 0.037
H16 -0.042 0.016 -0.021
H17 0.016 0.061 -0.073
H18 -0.067 -0.007 -0.073
H19 0.107 0.103 0.047
H20 -0.064 0.019 0.017

Forces:
O1 521 944 -5609
C2 -2576 887 3772
O3 6227 -1701 -5780
C4 3281 -218 8255
C5 -1118 2475 -14921
N6 -748 423 745
O7 181 -282 656
C8 -23124 17509 -7925
O9 21266 -16966 6642
C10 6809 1703 1409
C11 1161 4215 2963
F12 -4407 -5090 -93
F13 -127 1230 -4073
H14 -4558 675 6364
H15 93 904 -773
H16 -1399 -2506 -3713
H17 401 -1544 11269
H18 -1022 466 261
H19 -2959 -2202 41
H20 2097 -922 512

Work:
O1 166
C2 145
O3 241
C4 764
C5 786
N6 -3
O7 -28
C8 1708
O9 992
C10 360
C11 -5
F12 382
F13 199
H14 206
H15 2
H16 -48
H17 455
H18 -23
H19 271
H20 72

Sum of the work: 6642 meV. Energy above the relaxed shape: 6112 meV

# CO[C@H]1C[C@@H]1[S@@](C)=O

Positions:
C1 -2.053 -1.457 -1.269
O2 -1.436 -0.762 -0.209
C3 -0.135 -0.075 -0.482
C4 -0.260 1.084 -1.262
C5 0.137 1.035 0.261
S6 1.830 1.334 0.779
C7 1.680 0.299 2.319
O8 2.696 0.790 -0.266
H9 -2.000 -0.795 -2.168
H10 -1.318 -2.257 -1.275
H11 -3.043 -1.724 -0.907
H12 0.363 -1.069 -0.536
H13 0.667 1.083 -1.906
H14 -1.001 1.592 -1.625
H15 -0.661 1.490 0.911
H16 2.697 -0.007 2.679
H17 1.314 -0.813 2.005
H18 0.925 0.758 2.949

Displacements:
C1 0.019 -0.021 -0.053
O2 0.116 -0.088 -0.065
C3 0.150 0.115 -0.038
C4 -0.117 0.002 -0.034
C5 0.020 -0.021 0.003
S6 0.017 0.112 -0.013
C7 0.018 0.136 0.086
O8 0.066 0.314 -0.067
H9 0.168 0.033 -0.049
H10 0.111 0.035 0.159
H11 0.008 0.067 0.002
H12 -0.120 -0.128 0.068
H13 -0.052 -0.075 -0.031
H14 0.045 0.012 -0.079
H15 -0.051 -0.034 0.003
H16 0.046 -0.101 -0.003
H17 -0.004 0.003 0.095
H18 -0.037 0.146 0.013

Forces:
C1 2301 1058 271
O2 -739 2705 2658
C3 -5040 -8833 -494
C4 8358 -990 2
C5 -597 4024 1763
S6 -740 1183 1203
C7 362 -3902 -2230
O8 407 -923 -188
H9 -537 -930 274
H10 -832 -1205 -1533
H11 102 -96 -452
H12 1651 1725 -869
H13 -958 769 517
H14 -4610 2252 -1435
H15 1023 -777 -551
H16 -889 1287 236
H17 266 2577 483
H18 471 77 342

Work:
C1 -4
O2 248
C3 877
C4 490
C5 46
S6 -52
C7 358
O8 125
H9 67
H10 189
H11 3
H12 239
H13 12
H14 34
H15 14
H16 86
H17 -26
H18 1

Sum of the work: 2706 meV. Energy above the relaxed shape: 2780 meV